**Calculated tautomers (isolated molecules, 298.15 K, machine-learned potential, ±0.4 kcal/mol)**

tautomer A,tautomer B,ΔH (A to B) (kcal/mol),ΔG (A to B) (kcal/mol)
CC(C)(C)C(O)C(=O)CO,CC(C)(C)C(O)=C(O)CO,12.1,12.2
CC(C)(C)C(O)C(=O)CO,CC(C)(C)C(=O)C(O)CO,-0.9,-0.7
CC(C)(C)C(O)C(=O)CO,CC(C)(C)C(O)C(O)C=O,2.3,2.6
CC(C)(C)C(O)C(=O)CO,CC(C)(C)C(O)C(O)=CO,8.5,8.5
CC(C)C(O)C(=O)CO,CC(C)C(=O)C(O)CO,-1.0,-0.8
CC(C)C(O)C(=O)CO,CC(C)=C(O)C(O)CO,10.5,10.3
CC(C)C(O)C(=O)CO,CC(C)C(O)C(O)=CO,8.9,8.8
CC(C)C(O)C(=O)CO,CC(C)C(O)=C(O)CO,9.5,9.4